Bond dissociation enthalpy by substituent, computed (gas phase, 298.15 K, ±0.03 eV)

substituent	molecule	product	bond dissociation enthalpy (eV)
methylthio	COCCCCCSC	[CH2]CCOC + [CH2]CSC	3.827
benzyl	COCCCCCCc1ccccc1	[CH2]CCOC + [CH2]CCc1ccccc1	3.837
isopropyl	COCCCCCC(C)C	[CH2]CCOC + [CH2]CC(C)C	3.839
H	CCCCCOC	[CH2]C + [CH2]CCOC	3.843
methylsulfonyl	COCCCCCS(C)(=O)=O	[CH2]CCOC + [CH2]CS(C)(=O)=O	3.853